Distorted molecules: calculated forces (eV/Å, ±0.009) and positions (Å); atoms in the order of the SMILES, hydrogens last

# Cl/C=C\[C@@H]1C[C@@H]1C1CC1

Energy above the relaxed shape: 0.26 eV

20
forces, positions
Cl 0.01 0.00 0.01 -1.12 3.91 1.22
C -0.03 0.02 -0.03 -0.57 2.41 1.88
C 0.20 -0.08 -0.11 -0.51 1.27 1.18
C 0.10 -0.24 -0.84 -0.88 1.10 -0.22
C 0.53 0.52 -0.68 -1.50 -0.21 -0.66
C -0.61 -1.87 5.95 -0.10 0.16 -1.18
C -0.34 0.52 -0.83 1.10 -0.58 -0.59
C 0.10 -0.05 0.02 1.37 -1.99 -1.04
C -0.21 0.09 -0.13 1.01 -1.72 0.39
H -0.01 0.00 0.02 -0.28 2.48 2.92
H -0.01 0.00 0.00 -0.14 0.41 1.71
H -0.14 0.04 0.09 -1.25 1.99 -0.71
H 0.19 -0.07 -0.11 -1.63 -0.96 0.10
H -0.12 0.05 0.11 -2.29 -0.17 -1.40
H 0.27 1.12 -3.53 -0.02 0.46 -2.13
H 0.04 -0.04 0.02 1.97 0.05 -0.48
H 0.00 0.02 0.01 0.61 -2.45 -1.66
H 0.02 -0.04 0.00 2.38 -2.27 -1.28
H 0.00 0.05 0.01 1.79 -1.80 1.13
H 0.00 -0.03 0.02 0.04 -2.04 0.73

# CC#CCC(=S)N(C)C

Energy above the relaxed shape: 0.57 eV

20
forces, positions
C -0.02 0.02 0.01 -2.92 1.20 -1.74
C 0.07 -0.04 0.00 -1.65 0.50 -1.61
C -0.08 0.04 -0.01 -0.59 -0.07 -1.51
C -0.01 0.00 0.25 0.71 -0.73 -1.38
C -0.73 -0.19 2.77 1.56 -0.14 -0.26
S -0.49 -0.27 0.35 2.96 0.66 -0.63
N 3.01 1.01 -7.39 1.08 -0.32 1.12
C 0.06 0.23 1.85 1.88 0.29 2.09
C -1.56 -0.69 1.65 -0.10 -0.98 1.38
H 0.01 0.00 -0.01 -3.43 1.28 -0.78
H 0.00 0.00 0.00 -3.58 0.67 -2.43
H 0.00 -0.01 0.01 -2.77 2.21 -2.13
H -0.01 -0.01 0.00 0.57 -1.80 -1.21
H 0.01 0.00 0.02 1.28 -0.62 -2.29
H 0.03 -0.04 -0.02 2.88 -0.13 2.12
H 0.33 0.25 0.44 1.36 0.08 3.02
H -0.04 0.06 -0.04 1.97 1.37 1.94
H 0.24 0.10 -0.11 -0.55 -1.49 0.53
H -0.38 -0.19 0.09 -0.83 -0.27 1.77
H -0.44 -0.26 0.14 0.12 -1.72 2.15